Computed electron affinities of radicals (gas phase, 298.15 K, ±0.4 kcal/mol):

radical,anion,electron affinity (kcal/mol)
[NH]c1[nH]ncc1O,[NH-]c1[nH]ncc1O,35.4
NC1=C(O)C=N[N]1,Nc1[n-]ncc1O,50.1
Nc1[nH]ncc1[O],Nc1[nH]ncc1[O-],34.4
C=CCC([CH]C#N)=NO,C=CCC([CH-]C#N)=NO,52.0
C=CCC(CC#N)=N[O],C=CCC(CC#N)=N[O-],51.1
[CH2]C(=O)CC(C)=S,[CH2-]C(=O)CC(C)=S,53.7
CC(=O)[CH]C(C)=S,CC(=O)[CH-]C(C)=S,65.4
[O]c1nnnn1C=NO,[O-]c1nnnn1C=NO,94.2
C=CC=CC(=O)[CH]N,C=CC=CC(=O)[CH-]N,33.2
C=CC=CC(=O)C[NH],C=CC=CC(=O)C[NH-],37.0